Computed geometry (isolated molecules, Å, at the energy minimum)

28
C12H14FN
H 1.5513 0.1309 -1.9078
F -4.2574 2.0012 3.0003
C -0.3647 1.4514 1.7893
C -2.9848 1.8235 2.6078
H -2.3791 3.7422 3.3198
H -0.6041 -2.8030 -2.1873
N 1.3037 -1.9779 -2.0330
H 2.3109 -1.6431 0.5136
H 1.7196 2.0825 1.6174
C -2.0671 2.8303 2.8336
C 1.4922 0.2535 0.6878
H 2.6458 -2.1984 -3.6183
H 1.2077 -1.2381 -4.0268
H 3.0211 -0.8511 -1.8232
C -0.1284 -1.9016 -1.8055
C 1.9778 -0.8010 -1.5042
C 1.9353 -0.7648 -0.0015
C -2.6374 0.6337 1.9893
C -1.3244 0.4552 1.5830
H -3.3871 -0.1277 1.8346
H -0.5807 -1.0290 -2.3033
C 1.5737 -2.1046 -3.4539
C 1.0315 1.2850 1.3584
H -1.0337 -0.4681 1.1008
H -0.0222 3.4126 2.5877
H -0.3307 -1.8293 -0.7392
H 1.0853 -2.9977 -3.8393
C -0.7540 2.6336 2.4199

Structure: CN(C)CC=C=Cc1ccc(F)cc1

19
C7H10O2
C -0.7265 -0.4251 2.3291
H 1.3027 -0.9444 2.0864
H 1.7982 -0.3145 -1.6393
H -1.4934 -0.3263 4.0279
C 0.5942 -0.2509 1.6281
H 0.4816 0.0737 -3.3917
H -1.9594 0.4464 -1.5774
H 0.1506 -1.4357 -0.1628
H 0.9631 0.7506 1.8589
O -0.6150 -0.1854 3.6541
H -1.3009 -0.0997 -3.8406
H 2.2062 0.8740 -0.3236
C 1.4632 0.2290 -0.7697
H -0.1563 1.6041 -0.1901
O -1.7662 -0.7396 1.8145
C 0.4902 -0.4572 0.1473
C -0.9074 0.4094 -1.8377
C -0.5556 0.1112 -3.0879
C 0.0308 0.6805 -0.7256

Structure: C=C[C@@H]1C[C@H]1CC(=O)O

39
C13H17F3N2O3S
H -1.0959 1.8177 -1.6318
O 2.5168 0.2865 0.2452
C -0.4323 0.9699 -1.8070
H 0.6049 2.1425 -3.2591
S -3.8471 -1.3263 0.3552
H 1.4441 2.0351 -1.7292
H -0.4285 -3.6497 0.0424
C -3.6868 1.9526 0.6314
H -0.9480 0.3085 -2.5091
C -1.4574 -0.5253 -0.0656
F -3.8971 3.1584 0.1474
N -0.3466 -2.7050 0.3763
H 1.5847 -4.3179 0.8145
H -0.2593 0.9998 1.5539
C 1.8049 -3.3707 1.3012
H 1.8424 2.5159 2.3973
H 2.0785 -0.3242 -2.2092
C 2.2334 1.5071 2.2678
C 1.7698 0.9104 0.9682
N -2.6680 -2.4569 0.5274
H 2.6257 -2.8851 0.7738
C 0.8636 1.4555 -2.4511
C 1.7245 0.3280 -3.0048
H 1.8328 0.8896 3.0729
C -0.2189 0.2187 -0.4844
H 0.2023 2.1858 0.3546
H 2.1145 -3.5412 2.3279
C 0.3083 1.1315 0.6334
H 2.6010 0.7245 -3.5158
C -1.4980 -1.9067 0.2898
O 0.5861 -1.4403 2.0087
F -4.8460 1.4525 1.0532
H 3.3178 1.5093 2.3163
F -2.8825 2.0414 1.6843
C -2.7446 -0.0676 -0.0269
H 1.1607 -0.2697 -3.7230
C 0.6397 -2.4221 1.2960
H 0.5456 -0.5397 -0.6574
O -3.1448 1.2071 -0.3651

Structure: CCC[C@@H](CC(C)=O)c1c(NC(C)=O)nsc1OC(F)(F)F

24
C9H10N2O3
H -0.4866 3.4293 -1.8325
H 1.0049 -0.8447 -1.9624
N 0.5542 1.6769 -1.5161
C 0.5483 -1.1622 -1.0352
H 1.2204 -3.1876 -1.2381
C 0.0393 -2.9192 0.5312
C -0.1941 -0.2720 -0.2607
C 0.6590 -2.4883 -0.6352
O -1.2774 1.8455 -0.1985
O 1.0154 5.0837 -0.7255
H 1.1041 3.3303 -2.6446
H -0.6565 -2.4336 3.4233
C 0.5303 3.0625 -1.7635
C -0.3716 1.1603 -0.6267
H -1.4054 -0.0067 1.4721
C -1.3557 -2.5041 2.5894
H 1.4432 1.2115 -1.5697
H -1.6743 -3.5419 2.5112
O 1.7694 3.2871 0.2345
H -2.2235 -1.8944 2.8316
H 0.1296 -3.9543 0.8338
N 1.1585 3.8780 -0.6352
C -0.8229 -0.7168 0.9007
C -0.7086 -2.0394 1.3160

Structure: Cc1cccc(C(=O)NC[N+](=O)[O-])c1

15
C4H7NO3
H -2.6821 0.3334 -0.0304
O 1.1285 1.0223 0.8414
H 3.9235 0.6848 -0.6595
O -0.9174 0.8273 1.6160
N 2.0363 0.4283 -0.0617
C 3.1443 1.0478 -0.0071
C -2.5681 -0.6455 -0.4955
H -3.4817 -1.2160 -0.3616
O -1.5303 -1.3897 0.1159
C -0.0915 0.3925 0.8737
H 3.3052 1.8917 0.6536
H -0.0941 -0.4926 -1.0769
H -2.3721 -0.5246 -1.5651
H 0.4762 -1.5527 0.2015
C -0.2767 -0.8071 -0.0444

Structure: C=NOC(=O)COC

27
C10H14N2O
N -1.8486 1.0936 -0.8898
H 0.5954 -4.6086 1.4149
C 1.3981 -2.7083 -0.7920
H -1.4610 3.1493 -0.8969
H -0.7989 4.7569 0.6163
C 0.2352 4.4955 0.3773
H 0.9164 -3.2695 2.5108
H 2.2114 -3.3995 -0.9672
H 0.1770 1.2610 0.9227
H 0.3643 4.5013 -0.7075
C -0.0317 -0.9218 -1.5814
H 2.2035 -3.8976 1.4787
H -0.3331 -0.2256 -2.3487
H 0.9065 5.2186 0.8277
C -0.2850 -1.7949 0.6518
O 0.5769 3.2399 0.9200
N -1.7744 -0.0565 -0.0960
H 1.5173 -1.8278 -2.7410
C 1.0056 -1.8234 -1.7884
C 0.7492 -2.7010 0.4430
H -0.7953 -1.7768 1.6087
H -2.8153 1.2945 -1.0897
C 1.1400 -3.6699 1.5236
C -1.1566 2.2316 -0.4169
C -0.6832 -0.9094 -0.3515
H -1.8511 0.1638 0.8925
C -0.1626 2.1846 0.4791

Structure: CO/C=C/NNc1cccc(C)c1